Reaction thermochemistry (calculated, isolated molecules, 298.15 K, ±0.8 kcal/mol)

reaction: type; reaction enthalpy (kcal/mol); ΔG (kcal/mol)
- FC(F)(F)c1ncc(Br)cn1 + chlorine, ClCl = FC(F)(F)c1ncc(Br)c(Cl)n1 + hydrogen chloride, Cl: chlorination of the aromatic ring; -28.3; -27.6
- FC(F)(F)c1ncc(Br)cn1 + nitric acid, O[N+](=O)[O-] = O=[N+]([O-])c1nc(C(F)(F)F)ncc1Br + water, O: nitration of the aromatic ring with nitric acid; -20.1; -18.9
- FC(F)(F)c1ncc(Br)cn1 + methane, C = Cc1ncc(Br)cn1 + fluoroform, FC(F)F: exchange of groups with methane; -2.1; -4.5
- FC(F)(F)c1ncc(Br)cn1 + hydrogen chloride, Cl = FC(F)(F)c1ncc(Cl)cn1 + hydrogen bromide, Br: exchange of bromine for chlorine; 1.2; 1.2
- O=C(CS)OC(=O)Cc1ccc(F)cc1 + nitric acid, O[N+](=O)[O-] = O=C(CS)OC(=O)Cc1ccc(F)c([N+](=O)[O-])c1 + water, O: nitration of the aromatic ring with nitric acid; -23.5; -21.4
- O=C(CS)OC(=O)Cc1ccc(F)cc1 + chlorine, ClCl = O=C(CS)OC(=O)Cc1ccc(F)cc1Cl + hydrogen chloride, Cl: chlorination of the aromatic ring; -29.2; -28.1
- O=C(CS)OC(=O)Cc1ccc(F)cc1 + chlorine, ClCl = O=C(CS)OC(=O)C(Cl)c1ccc(F)cc1 + hydrogen chloride, Cl: chlorination of a saturated carbon; -24.7; -23.6
- O=C(CS)OC(=O)Cc1ccc(F)cc1 + methane, C = CC(=O)OC(=O)Cc1ccc(F)cc1 + methanethiol, CS: exchange of groups with methane; 0.5; -1.9
- O=C(CS)OC(=O)Cc1ccc(F)cc1 + methane, C = CC(=O)OC(=O)CS + Cc1ccc(F)cc1: exchange of groups with methane; 1.5; -2.1
- O=C(CS)OC(=O)Cc1ccc(F)cc1 + chlorine, ClCl = O=C(Cc1ccc(F)cc1)OC(=O)C(S)Cl + hydrogen chloride, Cl: chlorination of a saturated carbon; -25.0; -23.6
- O=C(CS)OC(=O)Cc1ccc(F)cc1 + chlorine, ClCl = O=C(CS)OC(=O)Cc1ccc(F)c(Cl)c1 + hydrogen chloride, Cl: chlorination of the aromatic ring; -27.3; -26.1
- O=C(CS)OC(=O)Cc1ccc(F)cc1 + nitric acid, O[N+](=O)[O-] = O=C(CS)OC(=O)Cc1ccc(F)cc1[N+](=O)[O-] + water, O: nitration of the aromatic ring with nitric acid; -26.8; -24.4
- COC1NC1C(=O)O = COC1CN1 + carbon dioxide, O=C=O: loss of carbon dioxide; -3.0; -13.5
- COC1NC1C(=O)O + chlorine, ClCl = O=C(O)C1NC1OCCl + hydrogen chloride, Cl: chlorination of a saturated carbon; -30.2; -29.5
- COC1NC1C(=O)O + methane, C = COC1NC1C + formic acid, O=CO: exchange of groups with methane; 9.8; 7.9
- COC1NC1C(=O)O + methanol, CO = COC(=O)C1NC1OC + water, O: esterification with methanol; -5.2; -4.1
- COC1NC1C(=O)O + methylamine, CN = CNC(=O)C1NC1OC + water, O: condensation of the acid with methylamine; -8.1; -7.7
- COC1NC1C(=O)O + chlorine, ClCl = COC1(Cl)NC1C(=O)O + hydrogen chloride, Cl: chlorination of a saturated carbon; -28.8; -27.9